Computed effects of one substituent (isolated molecules, 298.15 K, machine-learned potential, ±0.5 kcal/mol)

Addition of water to the C≡N bond with O:

substituent	molecule	product	reaction enthalpy (kcal/mol)
amino	CC(O)(C#N)CN	CC(O)(CN)C(N)=O	-22.5
isopropyl	CC(C)CC(C)(O)C#N	CC(C)CC(C)(O)C(N)=O	-21.9
H	CC(C)(O)C#N	CC(C)(O)C(N)=O	-21.4
phenyl	CC(O)(C#N)Cc1ccccc1	CC(O)(Cc1ccccc1)C(N)=O	-22.5
chloro	CC(O)(C#N)CCl	CC(O)(CCl)C(N)=O	-23.9

Bond dissociation enthalpy:

substituent	molecule	product	bond dissociation enthalpy (kcal/mol)
chloro	O=[N+]([O-])CC#CCCl	O=[N+]([O-])[CH]C#CCCl + [H]	86.9
methoxy	COCC#CC[N+](=O)[O-]	COCC#C[CH][N+](=O)[O-] + [H]	87.0
methoxycarbonyl	COC(=O)CC#CC[N+](=O)[O-]	COC(=O)CC#C[CH][N+](=O)[O-] + [H]	87.1
vinyl	C=CCC#CC[N+](=O)[O-]	C=CCC#C[CH][N+](=O)[O-] + [H]	86.5
ethyl	CCCC#CC[N+](=O)[O-]	CCCC#C[CH][N+](=O)[O-] + [H]	85.5

substituent	molecule	product	bond dissociation enthalpy (kcal/mol)
isopropyl	CC(C)CNC(=O)CCc1ccccc1	CC(C)CNC(=O)[CH]Cc1ccccc1 + [H]	96.7
mercapto	O=C(CCc1ccccc1)NCS	O=C([CH]Cc1ccccc1)NCS + [H]	94.8
cyclopropyl	O=C(CCc1ccccc1)NCC1CC1	O=C([CH]Cc1ccccc1)NCC1CC1 + [H]	96.6
methylsulfonyl	CS(=O)(=O)CNC(=O)CCc1ccccc1	CS(=O)(=O)CNC(=O)[CH]Cc1ccccc1 + [H]	95.6
hydroxymethyl	O=C(CCc1ccccc1)NCCO	O=C([CH]Cc1ccccc1)NCCO + [H]	96.4